Isomers of C4H2N2OS, computed (gas phase, 298.15 K, ±0.016 eV):

isomer         ΔH relative to the lowest isomer listed (eV)
N#Cc1csc(O)n1  0.000
N#Cc1nc(O)cs1  0.129
N#Cc1coc(S)n1  0.555
N#Cc1cc(S)on1  1.670
N#Cc1cc(S)no1  1.673
C#Cc1nnc(O)s1  2.160